Bond strengths, computed (gas phase, 298.15 K, machine-learned potential, ±0.02 eV)

NCCOC(=O)NCCl:

bond,radicals formed,bond dissociation enthalpy (eV)
C-N,amino radical ([NH2]) + [CH2]COC(=O)NCCl,3.765
C-C,[CH2]N + [CH2]OC(=O)NCCl,3.604
C-O,[CH2]CN + [O]C(=O)NCCl,3.984
C-O,NCC[O] + O=[C]NCCl,4.375
C-N,NCCO[C]=O + [NH]CCl,4.386
C-N,[NH]C(=O)OCCN + [CH2]Cl,4.133
C-Cl,[CH2]NC(=O)OCCN + chlorine atom ([Cl]),3.428
N-H,[NH]CCOC(=O)NCCl + hydrogen atom ([H]),4.391
C-H,N[CH]COC(=O)NCCl + hydrogen atom ([H]),3.858
C-H,NC[CH]OC(=O)NCCl + hydrogen atom ([H]),4.326
N-H,NCCOC(=O)[N]CCl + hydrogen atom ([H]),4.780
C-H,NCCOC(=O)N[CH]Cl + hydrogen atom ([H]),4.152

FC(F)(F)OC1COCC1Cl:

bond,radicals formed,bond dissociation enthalpy (eV)
C-F,fluorine atom ([F]) + F[C](F)OC1COCC1Cl,5.551
C-O,F[C](F)F + [O]C1COCC1Cl,4.488
C-O,[O]C(F)(F)F + ClC1[CH]COC1,4.193
C-Cl,FC(F)(F)OC1[CH]COC1 + chlorine atom ([Cl]),3.578
C-H,FC(F)(F)O[C]1COCC1Cl + hydrogen atom ([H]),4.303
C-H,FC(F)(F)OC1[CH]OCC1Cl + hydrogen atom ([H]),4.042
C-H,FC(F)(F)OC1CO[CH]C1Cl + hydrogen atom ([H]),3.958
C-H,FC(F)(F)OC1COC[C]1Cl + hydrogen atom ([H]),4.224

N#CN1CCC(O)C1:

bond,radicals formed,bond dissociation enthalpy (eV)
C-N,[C]#N + OC1CC[N]C1,4.693
C-O,N#CN1C[CH]CC1 + hydroxyl radical ([OH]),4.080
C-H,N#CN1[CH]CC(O)C1 + hydrogen atom ([H]),4.094
C-H,N#CN1C[CH]C(O)C1 + hydrogen atom ([H]),4.291
C-H,N#CN1CC[C](O)C1 + hydrogen atom ([H]),4.187
O-H,N#CN1CCC([O])C1 + hydrogen atom ([H]),4.614
C-H,N#CN1[CH]C(O)CC1 + hydrogen atom ([H]),3.995